## Enthalpies of isomers of C10H18F2N4O2 (calculated, isolated molecules, 298.15 K, machine-learned potential, ±1.2 kJ/mol)

{"isomer": "CN[C@H]1CNC[C@@](OCNO)(C(F)F)C[C@H]1C#N", "delta_h_relative_to_the_lowest_isomer_listed_kj_per_mol": 13}
{"isomer": "CN[C@H]1CNC[C@@](OCNO)(C(F)F)C[C@@H]1C#N", "delta_h_relative_to_the_lowest_isomer_listed_kj_per_mol": 9}
{"isomer": "CN[C@H]1CNC[C@](OCNO)(C(F)F)C[C@H]1C#N", "delta_h_relative_to_the_lowest_isomer_listed_kj_per_mol": 1}
{"isomer": "CN[C@H]1CNC[C@](OCNO)(C(F)F)C[C@@H]1C#N", "delta_h_relative_to_the_lowest_isomer_listed_kj_per_mol": 0}